Calculated forces (eV/Å, ±0.009) and positions (Å), distorted molecules. Atoms in the order of the SMILES, hydrogens last

N#CCCCc1ccncc1

Energy above the relaxed shape: 2.22 eV

21
forces, positions
N 3.68 3.47 0.22 -0.18 -3.16 1.65
C -4.74 -4.41 -0.99 0.68 -2.31 1.56
C 0.19 1.12 9.14 1.47 -1.23 1.04
C 1.33 -2.00 -1.86 0.93 0.14 1.78
C -1.90 4.00 -1.26 -0.43 0.43 1.31
C 2.97 5.00 2.35 -0.62 0.52 -0.24
C -2.31 -4.02 -2.17 -1.15 -0.44 -0.96
C 1.66 4.71 0.28 -1.23 -0.42 -2.34
N -2.45 -5.48 -3.37 -0.73 0.75 -2.95
C 0.79 1.74 4.01 -0.19 1.70 -2.34
C -1.45 -4.02 -2.44 -0.14 1.70 -0.90
H 0.62 0.06 -0.71 2.44 -1.37 1.50
H -0.06 0.43 -6.10 1.44 -1.12 0.08
H 0.36 0.89 0.11 1.64 0.84 1.40
H 0.21 -0.27 0.20 0.97 0.08 2.86
H 0.55 -2.19 -0.62 -0.75 1.51 1.71
H -0.99 -1.14 0.80 -1.14 -0.24 1.65
H 0.02 -0.58 0.52 -1.60 -1.28 -0.49
H -0.12 -0.36 -0.22 -1.69 -1.15 -2.98
H 0.01 0.28 -0.02 0.22 2.52 -2.91
H 1.61 2.78 2.14 0.36 2.44 -0.46

CC=C=Cc1ccc(C)cc1

Energy above the relaxed shape: 0.46 eV

23
forces, positions
C -0.02 -0.02 0.02 -4.16 0.16 1.48
C -0.06 -0.02 -0.01 -2.94 -0.59 1.93
C 0.37 0.02 -0.28 -1.72 -0.11 1.87
C 1.21 0.32 -0.45 -0.50 0.37 1.80
C -7.93 -3.64 -0.23 0.50 0.26 0.64
C 1.57 0.86 0.35 0.02 -0.50 -0.50
C -0.67 -0.23 0.19 0.89 -0.63 -1.57
C 0.45 0.37 0.34 2.16 -0.05 -1.54
C 0.02 -0.01 0.03 3.11 -0.23 -2.69
C 0.52 -0.16 -0.82 2.53 0.66 -0.41
C 4.52 2.28 0.56 1.66 0.79 0.67
H 0.01 0.01 0.01 -4.68 -0.39 0.70
H 0.01 0.00 -0.01 -3.90 1.15 1.10
H 0.01 0.00 -0.01 -4.86 0.29 2.31
H 0.00 0.02 0.00 -3.08 -1.58 2.33
H -0.11 0.03 0.16 -0.11 0.93 2.64
H 0.03 0.14 0.26 -0.96 -0.96 -0.54
H 0.02 -0.01 -0.05 0.58 -1.18 -2.45
H 0.00 0.00 0.00 3.85 0.57 -2.72
H -0.02 0.01 -0.01 2.58 -0.23 -3.64
H -0.02 0.00 -0.01 3.65 -1.17 -2.61
H -0.02 -0.02 -0.03 3.51 1.12 -0.36
H 0.12 0.05 -0.01 1.97 1.35 1.55